**Computed geometry and vibrations (isolated molecules, Å, at the energy minimum)**

OB(O)CCC(F)F, C3H7BF2O2

15
OB(O)CCC(F)F
O -1.646 -1.023 0.205
H 2.245 -0.141 0.087
C 1.195 -0.405 -0.044
B -1.245 0.155 0.758
C 0.918 -0.375 -1.520
H -2.593 -1.157 0.295
O -2.206 0.943 1.325
H -1.867 1.761 1.689
H 0.407 1.558 0.370
H -0.094 -0.670 -1.790
H 0.625 0.567 1.780
F 1.128 0.882 -2.011
F 1.784 -1.198 -2.172
H 1.062 -1.434 0.288
C 0.284 0.537 0.740

Frequencies (harmonic, cm-1): 35, 53, 106, 197, 243, 334, 433, 450, 466, 525, 538, 583, 636, 750, 804, 925, 1002, 1007, 1037, 1072, 1108, 1153, 1198, 1239, 1295, 1358, 1408, 1418, 1427, 1449, 1462, 1491, 3029, 3061, 3070, 3113, 3129, 3850, 3896
Zero-point energy: 301.2 kJ/mol
Entropy at 298.15 K (vibrations below 60 cm^-1 counted as 60): 386.4 J/(mol K)
Rotational constants (GHz): 3.867, 1.017, 0.952

OB(O)CCCc1ccccc1, C9H13BO2

25
OB(O)CCCc1ccccc1
H 1.106 0.766 1.015
H 1.540 -2.610 -1.814
O -1.103 -0.446 3.319
O 0.985 -1.332 2.780
C 0.764 0.464 -3.000
H -1.717 1.696 1.731
H 1.767 -1.198 2.245
C 0.303 0.947 1.735
H -2.406 0.807 -0.448
H 2.129 -1.062 -3.655
H 1.010 1.142 -3.806
C -0.947 1.439 1.003
H -1.845 -0.478 0.606
C -0.185 0.829 -2.054
C 1.394 -0.775 -2.917
C -1.519 0.395 0.037
C 1.062 -1.642 -1.883
H -0.673 1.793 -2.126
B 0.068 -0.326 2.631
H -1.122 -1.246 3.848
H -0.714 2.348 0.445
C -0.526 -0.032 -1.009
C 0.110 -1.271 -0.938
H -0.146 -1.953 -0.137
H 0.666 1.745 2.393

Frequencies (harmonic, cm-1): 16, 28, 44, 92, 119, 213, 262, 351, 361, 412, 412, 441, 495, 528, 546, 582, 628, 629, 712, 732, 760, 787, 819, 861, 886, 928, 967, 988, 998, 1004, 1016, 1019, 1037, 1050, 1081, 1102, 1155, 1160, 1173, 1199, 1234, 1266, 1304, 1330, 1355, 1373, 1378, 1417, 1425, 1460, 1487, 1494, 1502, 1533, 1632, 1654, 3017, 3035, 3038, 3059, 3082, 3091, 3166, 3167, 3184, 3192, 3206, 3853, 3889
Zero-point energy: 552.8 kJ/mol
Entropy at 298.15 K (vibrations below 60 cm^-1 counted as 60): 447.4 J/(mol K)
Rotational constants (GHz): 1.710, 0.558, 0.475

OCCBr, C2H5BrO

9
OCCBr
C 0.502 0.398 0.369
H 0.902 1.385 0.136
O -0.391 0.582 1.443
H 1.335 -0.253 0.647
C -0.176 -0.139 -0.869
H -0.777 -0.274 1.650
H -1.028 0.467 -1.154
Br -0.885 -1.922 -0.525
H 0.518 -0.244 -1.697

Frequencies (harmonic, cm-1): 142, 260, 376, 456, 593, 850, 938, 1032, 1112, 1193, 1210, 1295, 1394, 1426, 1472, 1506, 3031, 3090, 3106, 3177, 3806
Zero-point energy: 188.2 kJ/mol
Entropy at 298.15 K (vibrations below 60 cm^-1 counted as 60): 308.8 J/(mol K)
Rotational constants (GHz): 11.968, 2.385, 2.110

OCCC1CCC1, C6H12O

19
OCCC1CCC1
H 1.308 -2.349 0.073
C -0.436 -1.885 -1.307
H -0.339 -0.784 1.087
C 0.868 -1.567 -0.542
C 0.855 0.876 0.436
H 1.630 -1.172 -1.215
H -1.968 -0.311 -0.731
H 1.674 0.705 1.138
H -0.357 -2.168 -2.353
H -0.891 2.118 0.314
C -0.919 -0.454 -0.980
H -1.031 -2.630 -0.781
C 0.119 -0.418 0.168
O -0.515 1.519 2.267
H -0.640 0.244 -1.772
H 0.502 2.894 1.089
C -0.048 1.954 0.993
H 1.295 1.240 -0.498
H -1.107 2.186 2.615

Frequencies (harmonic, cm-1): 64, 111, 171, 188, 256, 344, 411, 496, 612, 751, 790, 851, 907, 934, 938, 956, 995, 998, 1070, 1122, 1136, 1142, 1203, 1218, 1252, 1259, 1261, 1268, 1278, 1302, 1316, 1357, 1413, 1454, 1477, 1484, 1490, 1518, 1528, 3000, 3022, 3042, 3044, 3049, 3067, 3068, 3081, 3110, 3113, 3130, 3862
Zero-point energy: 454.0 kJ/mol
Entropy at 298.15 K (vibrations below 60 cm^-1 counted as 60): 362.3 J/(mol K)
Rotational constants (GHz): 6.002, 1.415, 1.341